Relaxed molecules: calculated positions (Å); atoms in the order of the SMILES, hydrogens last

## CO[C@@H]1CC[C@H](P(C)C)CC1

Angles: C1–O2–C3 114°, O2–C3–C4 106°, O2–C3–C11 112°, C4–C3–C11 110°, C3–C4–C5 112°, C4–C5–C6 111°, C5–C6–P7 117°, C5–C6–C10 110°, P7–C6–C10 110°, C6–P7–C8 101°, C6–P7–C9 102°, C8–P7–C9 99°, C6–C10–C11 111°, C3–C11–C10 111°

C1: at (-1.015, -0.202, 3.455)
O2: at (-1.289, -0.123, 2.076)
C3: at (-0.994, 1.148, 1.510)
C4: at (-1.574, 1.137, 0.107)
C5: at (-0.857, 0.129, -0.789)
C6: at (0.645, 0.407, -0.842)
P7: at (1.668, -0.695, -1.930)
C8: at (0.788, -0.524, -3.535)
C9: at (1.076, -2.368, -1.452)
C10: at (1.230, 0.417, 0.573)
C11: at (0.506, 1.425, 1.462)
H12: at (0.057, -0.191, 3.666)
H13: at (-1.487, 0.624, 3.998)
H14: at (-1.430, -1.142, 3.809)
H15: at (-1.490, 1.920, 2.113)
H16: at (-1.477, 2.141, -0.314)
H17: at (-2.639, 0.905, 0.165)
H18: at (-1.292, 0.161, -1.789)
H19: at (-1.030, -0.872, -0.390)
H20: at (0.795, 1.408, -1.270)
H21: at (0.878, 0.502, -3.892)
H22: at (-0.267, -0.791, -3.476)
H23: at (1.269, -1.173, -4.266)
H24: at (1.360, -2.584, -0.422)
H25: at (-0.003, -2.485, -1.555)
H26: at (1.569, -3.100, -2.091)
H27: at (2.296, 0.646, 0.536)
H28: at (1.129, -0.579, 1.012)
H29: at (0.928, 1.425, 2.468)
H30: at (0.647, 2.433, 1.064)

## C[S@](=O)[C@H]1CC[C@@H](c2ccc(Cl)cc2)C1

Double bond: S2=O3
Aromatic bonds: C8:C9, C8:C14, C9:C10, C10:C11, C11:C13, C13:C14

Angles: C1–S2–O3 107°, C1–S2–C4 98°, O3–S2–C4 106°, S2–C4–C5 112°, S2–C4–C15 108°, C5–C4–C15 106°, C4–C5–C6 105°, C5–C6–C7 104°, C6–C7–C8 115°, C6–C7–C15 102°, C8–C7–C15 114°, C7–C8–C9 121°, C7–C8–C14 121°, C9–C8–C14 118°, C8–C9–C10 121°, C9–C10–C11 119°, C10–C11–Cl12 120°, C10–C11–C13 121°, Cl12–C11–C13 119°, C11–C13–C14 119°, C8–C14–C13 121°, C4–C15–C7 106°

C1: at (-1.609, 1.665, -3.929)
S2: at (-0.178, 1.202, -2.949)
O3: at (0.014, -0.260, -3.143)
C4: at (-0.917, 1.409, -1.303)
C5: at (-1.980, 0.334, -1.000)
C6: at (-1.286, -0.645, -0.059)
C7: at (-0.372, 0.246, 0.786)
C8: at (0.674, -0.493, 1.576)
C9: at (0.740, -0.375, 2.962)
C10: at (1.698, -1.060, 3.703)
C11: at (2.603, -1.874, 3.042)
Cl12: at (3.799, -2.739, 3.950)
C13: at (2.564, -2.011, 1.660)
C14: at (1.601, -1.320, 0.937)
C15: at (0.201, 1.218, -0.257)
H16: at (-1.324, 1.534, -4.969)
H17: at (-2.447, 1.015, -3.688)
H18: at (-1.850, 2.710, -3.738)
H19: at (-1.326, 2.420, -1.288)
H20: at (-2.833, 0.803, -0.506)
H21: at (-2.342, -0.162, -1.900)
H22: at (-1.981, -1.225, 0.548)
H23: at (-0.680, -1.336, -0.645)
H24: at (-0.994, 0.812, 1.486)
H25: at (0.031, 0.262, 3.476)
H26: at (1.742, -0.965, 4.778)
H27: at (3.277, -2.651, 1.162)
H28: at (1.574, -1.432, -0.140)
H29: at (0.527, 2.161, 0.178)
H30: at (1.073, 0.756, -0.726)